**Computed bonds broken and formed (gas phase, 298.15 K, bond dissociation enthalpies in kJ/mol, ±2 kJ/mol)**

CC(=O)c1ccnc(C=O)c1 + C (methane) -> CC(C)=O (acetone) + O=Cc1ccccn1 (2-formylpyridine)
Broken: C-C in CC(=O)c1ccnc(C=O)c1 403, C-H in C (methane) 438
Formed: C-C in CC(C)=O (acetone) 352, C-H in O=Cc1ccccn1 (2-formylpyridine) 470
ΔH = 841 - 822 = 19 kJ/mol